**Computed enthalpies of isomers (gas phase, 298.15 K)**

**C4H4N2O3 (±0.8 kJ/mol)**

{"isomer": "N#C/C(CC(=O)O)=N\\O", "relative_enthalpy_kj_per_mol": 0}
{"isomer": "N#C/C(CC(=O)O)=N/O", "relative_enthalpy_kj_per_mol": 0}

**C11H13NO (±1 kJ/mol)**

{"isomer": "CC(=O)N/C=C\\Cc1ccccc1", "relative_enthalpy_kj_per_mol": 0}
{"isomer": "CC(=O)N/C=C/Cc1ccccc1", "relative_enthalpy_kj_per_mol": 3}

**C8H3F4N3O3 (±1.2 kJ/mol)**

{"isomer": "N#C[C@]1(OC(F)(F)F)c2nonc2[C@H](F)[C@H]1C=O", "relative_enthalpy_kj_per_mol": 0}
{"isomer": "N#C[C@]1(OC(F)(F)F)c2nonc2[C@@H](F)[C@H]1C=O", "relative_enthalpy_kj_per_mol": 6}
{"isomer": "N#C[C@]1(OC(F)(F)F)c2nonc2[C@@H](F)[C@@H]1C=O", "relative_enthalpy_kj_per_mol": 6}
{"isomer": "N#C[C@]1(OC(F)(F)F)c2nonc2[C@H](F)[C@@H]1C=O", "relative_enthalpy_kj_per_mol": 8}

**C10H9FO (±0.9 kJ/mol)**

{"isomer": "F[C@@H]1C=C[C@@H](c2ccco2)C=C1", "relative_enthalpy_kj_per_mol": 0}
{"isomer": "F[C@@H]1C=C[C@H](c2ccco2)C=C1", "relative_enthalpy_kj_per_mol": 2}

**C6H7BrS (±0.8 kJ/mol)**

{"isomer": "S[C@@H]1C=C[C@H](Br)C=C1", "relative_enthalpy_kj_per_mol": 0}
{"isomer": "S[C@@H]1C=C[C@@H](Br)C=C1", "relative_enthalpy_kj_per_mol": 1}

**C14H19NOS (±3 kJ/mol)**

{"isomer": "O=C(Nc1ccccc1)[C@H]1CCCCCSC1", "relative_enthalpy_kj_per_mol": 0}
{"isomer": "c1cc(CS[C@]23CCCC[C@H]2OCC3)ccn1", "relative_enthalpy_kj_per_mol": 59}
{"isomer": "c1ccc(CS[C@H]2C[C@@H]3CNCO[C@@H]3C2)cc1", "relative_enthalpy_kj_per_mol": 65}
{"isomer": "c1cncc(O[C@H]2CCCS[C@@H]3CCC[C@@H]32)c1", "relative_enthalpy_kj_per_mol": 70}